Calculated geometry (gas phase, Å, at the energy minimum)

32
C13H15N3O
C 3.620 1.005 -1.692
C -0.026 -0.249 -0.031
O -5.068 0.198 1.176
C -4.543 1.159 0.651
H 2.849 1.079 -2.455
C 2.183 -1.955 0.069
H -1.556 -2.900 1.452
H -6.321 2.198 0.145
N 3.561 -0.290 -1.049
H 3.496 1.836 -0.985
C -0.156 -1.538 0.533
H -3.463 -1.292 1.310
C 1.224 0.178 -0.535
H 3.025 -2.630 0.072
H 4.721 -1.532 0.194
H -5.308 3.020 1.329
H -4.852 3.054 -0.380
H 4.591 1.106 -2.172
C 2.327 -0.652 -0.496
C 4.737 -0.534 -0.229
C -2.479 -1.047 0.951
C -2.234 0.224 0.377
H 0.891 -3.372 0.983
C -5.296 2.445 0.404
N -3.231 1.199 0.256
H 1.271 1.176 -0.941
H 4.813 0.189 0.595
C 0.984 -2.377 0.568
H -2.891 2.043 -0.174
C -1.422 -1.916 1.022
H 5.626 -0.444 -0.850
N -1.073 0.618 -0.097

Structure: CC(=O)Nc1ccc2ccc(N(C)C)cc2n1

36
C12H12N2O7S3
C -3.514 -1.186 -0.570
N -1.809 -1.973 2.580
C 0.231 -1.462 1.607
O 0.683 4.110 0.338
O 2.361 -0.150 -0.829
H 0.895 -1.584 -0.775
O 1.243 -0.745 1.074
H 4.279 -0.695 -1.153
C 3.422 -1.074 -0.607
H -4.058 -0.282 -0.829
H 3.151 -2.060 -0.990
S 0.292 -3.182 1.722
C 1.152 -0.604 -0.364
H 1.826 3.561 -2.137
S 1.384 2.896 0.069
C -1.607 1.552 2.234
H 3.200 3.808 -1.019
O -1.008 2.327 -0.909
H -4.098 -2.074 -0.807
C 0.156 1.761 -0.553
H 3.655 -1.141 0.453
C -1.314 0.382 2.194
C 0.104 0.408 -0.705
C -1.223 0.215 -1.178
H 2.827 2.156 -1.612
H -1.850 2.586 2.274
S -2.089 -1.283 -1.593
H -3.210 -1.191 0.474
C -0.952 -0.992 2.121
O -2.484 -1.196 -2.961
N -1.881 1.341 -1.301
O 2.117 2.222 1.086
C -1.275 -3.148 2.427
H -1.765 -4.062 2.721
C 2.416 3.122 -1.337
O -1.257 -2.362 -1.147

Structure: C#Cc1ncsc1O[C@H](OC)c1c(S(C)(=O)=O)noc1S(C)(=O)=O

29
C8H11BrF2N6O
C -0.994 -1.602 -0.131
N 0.499 -1.366 1.828
C -0.884 1.450 -2.026
N -1.542 -2.428 -1.002
H 1.334 2.802 -1.084
O 2.042 3.175 0.703
H -1.664 -4.413 -1.588
H -1.787 2.021 -1.822
Br -1.051 3.165 0.631
H -1.639 0.196 0.803
C -0.106 -2.127 0.842
H 0.520 0.159 -1.184
N 1.511 2.257 -0.248
C -1.228 -3.725 -0.878
H 1.769 -0.261 0.546
C 0.283 1.706 0.253
H 2.016 -0.068 2.272
H 1.015 -1.985 2.436
H 2.939 2.856 0.828
F -1.162 0.510 -2.960
F 0.029 2.295 -2.589
N -0.451 -4.259 0.049
N 0.440 1.047 1.507
C 1.252 -0.157 1.503
H -2.293 -0.125 -0.813
N 0.128 -3.435 0.919
H 0.732 1.712 2.206
C -0.311 0.758 -0.803
C -1.397 -0.159 -0.198

Structure: ON[C@]1(Br)NCNc2nncnc2C[C@H]1C(F)F